Acidities, calculated (isolated molecules, 298.15 K, ±0.6 kcal/mol):

CC(C)C1CC(O)CCC1=O

ion formed: atom; deprotonation enthalpy (kcal/mol)
CC(C)[C-]1CC(O)CCC1=O: C; 359.3
CC(C)C1CC(O)C[CH-]C1=O: C; 362.2
CC(C)C1CC([O-])CCC1=O: O; 363.5

CC(C)C1CC(S(C)(=O)=O)CCC1=O

CC(C)[C-]1CC(S(C)(=O)=O)CCC1=O: C; 354.1
CC(C)C1CC(S(C)(=O)=O)C[CH-]C1=O: C; 354.5
CC(C)C1C[C-](S(C)(=O)=O)CCC1=O: C; 359.3
[CH2-]S(=O)(=O)C1CCC(=O)C(C(C)C)C1: C; 359.9

CC(C)C1CCC(=O)C(C#N)C1

CC(C)C1CCC(=O)[C-](C#N)C1: C; 340.2
CC(C)C1C[CH-]C(=O)C(C#N)C1: C; 357.4

CC(C)C1CCC(=O)C(C(=O)O)C1

CC(C)C1CCC(=O)[C-](C(=O)O)C1: C; 329.6
CC(C)C1CCC(=O)C(C(=O)[O-])C1: O; 334.8

CC(C)C1CCC(=O)C(C(C)(C)C)C1

CC(C)C1CCC(=O)[C-](C(C)(C)C)C1: C; 364.0
CC(C)C1C[CH-]C(=O)C(C(C)(C)C)C1: C; 365.2

CC(C)C1CCC(=O)C(C(C)C)C1

CC(C)[C-]1CC(C(C)C)CCC1=O: C; 364.5
CC(C)C1C[CH-]C(=O)C(C(C)C)C1: C; 365.5